Computed enthalpies of isomers (gas phase, 298.15 K)

C12H14N2O (±0.011 eV)

isomer	ΔH relative to the lowest isomer listed (eV)
C=C/C=C(\C(=O)c1ccncc1)N(C)C	0.000
C=C/C=C(/C(=O)c1ccncc1)N(C)C	0.066

C6H8O5S (±0.01 eV)

isomer	ΔH relative to the lowest isomer listed (eV)
C[S@@](=O)[C@H]1COC(=O)[C@@H]1C(=O)O	0.000
C[S@@](=O)[C@@H]1COC(=O)[C@H]1C(=O)O	0.073
C[S@@](=O)[C@@H]1COC(=O)[C@@H]1C(=O)O	0.118
C[S@@](=O)[C@H]1COC(=O)[C@H]1C(=O)O	0.165

C7H10ClN (±0.008 eV)

isomer	ΔH relative to the lowest isomer listed (eV)
NC[C@H]1C=C[C@@H](Cl)C=C1	0.000
NC[C@H]1C=C[C@H](Cl)C=C1	0.025

C10H13NO (±0.01 eV)

isomer	ΔH relative to the lowest isomer listed (eV)
OCC/N=C/Cc1ccccc1	0.000
OCC/N=C\Cc1ccccc1	0.143

C15H31NSi (±0.012 eV)

isomer	ΔH relative to the lowest isomer listed (eV)
CN[C@@]12[C@@H](CCC[C@H]1[Si](C)(C)C)C[C@H]2C(C)C	0.000
CN[C@@]12[C@@H](CCC[C@@H]1[Si](C)(C)C)C[C@@H]2C(C)C	0.094
CN[C@@]12[C@@H](CCC[C@H]1[Si](C)(C)C)C[C@@H]2C(C)C	0.099
CN[C@@]12[C@@H](CCC[C@@H]1[Si](C)(C)C)C[C@H]2C(C)C	0.329

C13H24N4O4Si (±0.014 eV)

isomer	ΔH relative to the lowest isomer listed (eV)
CO[C@@]1(CCO)c2[nH]ccc2NC[C@@]1(N[Si](C)(C)C)[N+](=O)[O-]	0.000
CO[C@@]1(CCO)c2[nH]ccc2NC[C@]1(N[Si](C)(C)C)[N+](=O)[O-]	0.020

C13H17NO (±0.011 eV)

isomer	ΔH relative to the lowest isomer listed (eV)
CC(=O)[C@@H]1CCC[C@H](c2ccccc2)N1	0.000
CC(=O)[C@@H]1CCC[C@@H](c2ccccc2)N1	0.003

C12H11NS (±0.03 eV)

isomer	ΔH relative to the lowest isomer listed (eV)
Cc1ccc(-c2ncccc2S)cc1	0.000
N/C=C\c1cccc(-c2cccs2)c1	0.431
C(=N\Cc1ccccc1)/c1cccs1	0.703
C(=C\c1ccncc1)/Cc1cccs1	0.855
CC#CCSCc1ccc(C#N)cc1	1.846
C#CCCSCc1ccc(C#N)cc1	2.019